Electron affinities of radicals (calculated, gas phase, 298.15 K, ±3 kJ/mol):

| radical | anion | electron affinity (kJ/mol) |
| --- | --- | --- |
| COc1ccc(CC([O])[Si](C)(C)C)cc1 | COc1ccc(CC([O-])[Si](C)(C)C)cc1 | 176.3 |